Calculated isomers (isolated molecules, 298.15 K)

**C11H14O2 (±0.2 kcal/mol)**

isomer	enthalpy above the lowest of these (kcal/mol)
CCO/C=C/c1ccc(OC)cc1	0.0
CCO/C=C\c1ccc(OC)cc1	0.2

**C10H18N2O (±0.2 kcal/mol)**

isomer	enthalpy above the lowest of these (kcal/mol)
CO/C(CC(C)(C)C)=N/CCC#N	0.0
CO/C(CC(C)(C)C)=N\CCC#N	4.5

**C10H7N3O5S (±0.8 kcal/mol)**

isomer	enthalpy above the lowest of these (kcal/mol)
NC(=O)Nc1c(C(=O)Oc2cocn2)csc1C=O	0.0
O=C(O)/C(=N/O)c1cc(OC(=O)c2cc[nH]c2)sn1	34.3
O=Cc1ccc(S(=O)(=O)c2conn2)c(/C=N/O)c1	107.5